Calculated bonds broken and formed (isolated molecules, 298.15 K, bond dissociation enthalpies in kcal/mol, ±0.5 kcal/mol)

Nc1ccc(CC=O)cc1 + water (O) -> Nc1ccc(CC(=O)O)cc1 + hydrogen ([H][H]): ΔH -4.8 kcal/mol
  broken: C-H in Nc1ccc(CC=O)cc1 89.4, O-H in water (O) 118.6
  formed: C-O in Nc1ccc(CC(=O)O)cc1 108.7, H-H in hydrogen ([H][H]) 104.1